# Enthalpies of isomers, computed (gas phase, 298.15 K)

## C6H12F3O3P (±2 kJ/mol)

isomer                       enthalpy above the lowest of these (kJ/mol)
CP(C)COCOCOC(F)(F)F          73.5
CO[C@@](O)(CP(C)C)OC(F)(F)F  0.0

## C11H14O (±2 kJ/mol)

isomer                   enthalpy above the lowest of these (kJ/mol)
c1ccc(COCC2CC2)cc1       112.0
C/C(=C/CO)c1ccc(C)cc1    27.1
Cc1ccc([C@@H]2CCCO2)cc1  0.0

## C7H14Si (±0.8 kJ/mol)

isomer                enthalpy above the lowest of these (kJ/mol)
CC(C)/C=C\C=C/[SiH3]  13.1
CC(C)/C=C/C=C\[SiH3]  6.5
CC(C)/C=C\C=C\[SiH3]  5.9
CC(C)/C=C/C=C/[SiH3]  0.0